Conformers, computed (gas phase, atoms numbered as in the SMILES, hydrogens last, from a machine-learned potential, ±0.004 eV)

O=CC[P@H]c1ccccc1:

conformer: shape | ΔE (eV)
1: O1-C2-C3-P4 -104°; C2-C3-P4-C5 56°; C3-P4-C5-C6 -86° | 0.000
2: O1-C2-C3-P4 -108°; C2-C3-P4-C5 176°; C3-P4-C5-C6 -76° | 0.055
3: O1-C2-C3-P4 4°; C2-C3-P4-C5 -79°; C3-P4-C5-C6 -83° | 0.068
4: O1-C2-C3-P4 101°; C2-C3-P4-C5 156°; C3-P4-C5-C6 -77° | 0.086

N[C@H](CCCO)Oc1ccccc1:

1: H14-N1-C2-C3 178°; N1-C2-C3-C4 82°; C2-C3-C4-C5 -69°; C3-C4-C5-O6 73°; C4-C5-O6-H23 -67°; hydrogen bond O6-H···N1 1.93 Å | 0.000
2: H14-N1-C2-C3 63°; N1-C2-C3-C4 -45°; C2-C3-C4-C5 -65°; C3-C4-C5-O6 72°; C4-C5-O6-H23 -75° | 0.014
3: H14-N1-C2-C3 174°; N1-C2-C3-C4 53°; C2-C3-C4-C5 52°; C3-C4-C5-O6 -75°; C4-C5-O6-H23 4°; hydrogen bond O6-H···N1 2.04 Å | 0.050
4: H14-N1-C2-C3 -180°; N1-C2-C3-C4 -175°; C2-C3-C4-C5 -63°; C3-C4-C5-O6 66°; C4-C5-O6-H23 51° | 0.079
5: H14-N1-C2-C3 -178°; N1-C2-C3-C4 70°; C2-C3-C4-C5 88°; C3-C4-C5-O6 -61°; C4-C5-O6-H23 -175° | 0.102

CP(C)c1c(NN)cc(F)c(C(=O)OCF)c1C(C)(C)C:

1: C1-P2-C4-C5 -53°; C4-C5-N6-N7 -157°; C5-N6-N7-H29 -84°; C9-C11-C12-O13 89°; C11-C12-O14-C15 174° | 0.000
2: C1-P2-C4-C5 45°; C4-C5-N6-N7 163°; C5-N6-N7-H29 -37°; C9-C11-C12-O13 65°; C11-C12-O14-C15 176° | 0.009
3: C1-P2-C4-C5 62°; C4-C5-N6-N7 -163°; C5-N6-N7-H29 36°; C9-C11-C12-O13 107°; C11-C12-O14-C15 176° | 0.020
4: C1-P2-C4-C5 -43°; C4-C5-N6-N7 155°; C5-N6-N7-H29 -35°; C9-C11-C12-O13 106°; C11-C12-O14-C15 175° | 0.038
5: C1-P2-C4-C5 -45°; C4-C5-N6-N7 -163°; C5-N6-N7-H29 -82°; C9-C11-C12-O13 -66°; C11-C12-O14-C15 -179° | 0.041

CS(=O)(=O)c1ncnc(F)c1C(F)F:

1: C1-S2-C5-N6 0°; C9-C11-C12-F13 59° | 0.000
2: C1-S2-C5-N6 -89°; C9-C11-C12-F13 -106° | 0.255
3: C1-S2-C5-N6 131°; C9-C11-C12-F13 147° | 0.313